# Conformers of N#C[C@@H]1C[C@@H]1/C=C\C1CCC1, calculated (isolated molecules, atoms numbered as in the SMILES, hydrogens last, machine-learned potential, ±0.1 kcal/mol)

conformer	shape	ΔE (kcal/mol)
1	C4-C5-C6-C7 146°; C6-C7-C8-C9 -125°	0.00
2	C4-C5-C6-C7 58°; C6-C7-C8-C9 133°	1.20
3	C4-C5-C6-C7 -163°; C6-C7-C8-C9 123°	2.12
4	C4-C5-C6-C7 59°; C6-C7-C8-C9 44°	2.30
5	C4-C5-C6-C7 74°; C6-C7-C8-C9 71°	2.46